A distorted molecule, computed positions (Å), relaxed positions (Å), forces (eV/Å, ±0.009) and work on the way back, half of force times distance (eV). Atoms in the order of the SMILES, hydrogens last

## CC(=O)C/C=C(\C)CCO

{"atoms": ["C", "C", "O", "C", "C", "C", "C", "C", "C", "O", "H", "H", "H", "H", "H", "H", "H", "H", "H", "H", "H", "H", "H", "H"],
 "positions": [[1.928, -2.984, 1.249], [1.146, -1.789, 1.026], [1.436, -0.493, 1.18], [-0.254, -1.758, 0.18], [-0.998, -0.422, -0.03], [-1.065, 0.49, -0.644], [-0.014, 0.4, -1.948], [-1.44, 1.886, -0.57], [-0.374, 2.672, 0.082], [0.218, 2.421, 1.366], [1.144, -3.383, 1.97], [1.757, -3.439, 0.249], [2.763, -2.706, 1.587], [-0.842, -2.543, 0.768], [-0.242, -1.817, -0.809], [-1.75, -0.203, 1.093], [0.946, 1.042, -1.774], [-0.484, 0.821, -2.758], [0.358, -0.706, -2.03], [-2.361, 1.841, 0.191], [-1.593, 2.425, -1.416], [0.415, 2.95, -0.692], [-0.765, 3.705, 0.361], [0.598, 1.336, 1.233]],
 "relaxed_positions": [[1.713, -2.874, 1.194], [0.997, -1.585, 0.892], [1.497, -0.508, 1.131], [-0.385, -1.716, 0.26], [-1.096, -0.404, 0.199], [-0.887, 0.545, -0.721], [0.007, 0.376, -1.913], [-1.418, 1.929, -0.488], [-0.32, 2.81, 0.118], [0.152, 2.312, 1.349], [1.167, -3.416, 1.965], [1.738, -3.511, 0.309], [2.722, -2.667, 1.537], [-0.947, -2.456, 0.833], [-0.235, -2.159, -0.727], [-1.727, -0.159, 1.044], [0.908, 0.984, -1.807], [-0.502, 0.711, -2.819], [0.323, -0.654, -2.062], [-2.258, 1.898, 0.205], [-1.758, 2.384, -1.423], [0.501, 2.926, -0.598], [-0.719, 3.802, 0.322], [0.527, 1.433, 1.203]],
 "forces": [[-9.024, -1.504, -2.296], [-2.235, 10.234, -3.476], [0.554, -5.852, 0.765], [-0.543, -0.36, 4.965], [-2.176, -18.737, 21.487], [3.695, 18.064, -18.33], [2.592, -1.395, 3.195], [-2.941, -1.866, 6.112], [1.945, 4.881, 1.134], [1.138, -6.223, -1.857], [1.627, -0.835, -0.366], [0.999, -0.554, 0.92], [6.779, 1.151, 2.589], [-0.045, 1.059, -1.574], [1.399, -2.882, -4.36], [1.627, -0.727, -2.523], [-1.737, -1.161, 0.034], [-1.091, 0.33, -2.219], [-0.773, 2.245, -0.58], [1.374, 0.7, -1.695], [-1.145, 0.898, -2.784], [-0.502, -0.782, 0.856], [-0.176, -1.046, -1.007], [-1.344, 4.363, 1.006]],
 "work": [[0.95], [1.443], [0.042], [0.227], [2.398], [1.531], [0.1], [0.178], [0.41], [0.317], [0.033], [0.038], [-0.181], [-0.003], [0.319], [0.065], [0.066], [0.059], [0.081], [0.079], [0.086], [0.028], [-0.035], [0.244]]}

Sum of the work: 8.476 eV. Energy above the relaxed shape: 9.037 eV